Distorted molecules: calculated positions (Å) and forces (eV/Å, ±0.009); atoms in the order of the SMILES, hydrogens last

CC(C)[C@H](C=O)C[Si](C)(C)C

Energy above the relaxed shape: 0.211 eV

31
positions, forces
C 1.526 -2.755 -0.160 -0.011 -0.005 0.010
C 2.004 -1.317 -0.002 0.030 0.005 0.011
C 2.550 -0.774 -1.317 0.000 0.018 0.022
C 0.895 -0.398 0.566 -0.013 -0.018 -0.008
C 0.694 -0.784 2.011 0.034 0.008 0.003
O -0.325 -1.222 2.485 -0.029 -0.008 -0.002
C -0.416 -0.409 -0.219 0.095 0.122 -0.055
Si -1.461 1.145 -0.067 -0.050 0.545 -0.114
C -3.055 0.863 -0.998 -0.044 -0.040 0.017
C -0.571 2.640 -0.844 3.074 -4.182 -0.276
C -1.829 1.563 1.715 0.014 -0.078 0.033
H 1.118 -3.152 0.770 0.009 0.002 -0.011
H 0.749 -2.823 -0.920 -0.003 -0.004 -0.005
H 2.352 -3.396 -0.468 -0.002 0.001 -0.001
H 2.825 -1.307 0.724 -0.014 0.000 -0.006
H 3.365 -1.399 -1.680 0.005 -0.004 0.002
H 1.778 -0.762 -2.086 -0.006 -0.004 -0.022
H 2.926 0.243 -1.200 0.000 -0.007 0.000
H 1.328 0.610 0.592 0.007 0.012 0.004
H 1.596 -0.669 2.643 -0.002 0.001 -0.002
H -0.209 -0.538 -1.285 0.008 -0.017 -0.008
H -1.012 -1.271 0.090 -0.026 0.036 0.007
H -2.863 0.625 -2.045 0.000 -0.002 -0.001
H -3.620 0.036 -0.565 -0.012 -0.006 -0.012
H -3.691 1.750 -0.971 0.026 -0.015 0.007
H -0.277 2.356 -1.888 -0.419 0.429 0.664
H 0.410 2.770 -0.319 -0.822 0.176 -0.278
H -1.117 3.482 -0.823 -1.832 3.021 0.023
H -2.472 2.442 1.773 -0.004 0.007 -0.009
H -2.328 0.735 2.219 0.001 0.013 0.017
H -0.918 1.784 2.274 -0.013 -0.002 -0.008

C#C[C@H](C=C)OC(=O)CC(C)C

Energy above the relaxed shape: 4.807 eV

26
positions, forces
C 0.098 -1.105 3.008 0.210 7.720 16.848
C 0.103 -1.568 2.039 -1.158 -8.159 -20.318
C -0.057 -2.081 0.584 4.264 -0.868 1.470
C 1.216 -3.004 0.310 -1.139 -1.830 0.453
C 2.111 -3.488 1.236 -2.129 3.086 -0.461
O 0.148 -1.022 -0.464 -2.336 -2.653 3.233
C -1.126 -0.548 -0.685 7.495 4.554 -4.541
O -2.132 -0.886 -0.295 -5.350 -2.209 2.488
C -0.763 0.617 -1.610 -9.000 4.460 5.040
C -0.025 1.794 -0.948 -4.788 0.236 3.105
C 0.172 2.930 -1.804 -2.515 2.660 -2.738
C -0.798 2.341 0.522 -0.415 -1.020 -5.876
H 0.137 -0.702 3.959 -0.003 0.484 1.025
H -1.036 -2.607 0.471 1.079 0.519 -0.121
H 1.146 -3.515 -0.679 0.214 0.605 0.735
H 2.845 -4.200 0.986 0.666 -0.605 -0.226
H 2.153 -2.916 2.187 0.068 -0.961 -0.477
H -1.944 1.059 -1.907 3.178 -1.048 0.441
H -0.349 0.402 -2.436 3.169 -2.134 -5.914
H 0.784 1.301 -0.670 4.434 -1.328 1.545
H -0.882 3.366 -2.179 1.867 -1.032 0.906
H 0.612 2.632 -2.759 0.536 0.345 0.140
H 0.614 3.831 -1.356 0.426 -0.639 -0.120
H -1.798 2.590 0.083 0.747 0.305 0.840
H -0.906 1.499 1.107 0.004 -1.397 1.765
H -0.234 3.154 0.868 0.477 0.910 0.755

C=CO[C@H](/C=C\c1ccc([N+](=O)[O-])cc1)CN

Energy above the relaxed shape: 2.424 eV

31
positions, forces
C 2.436 -1.871 1.997 0.005 0.006 0.030
C 1.754 -1.255 2.964 0.084 -0.058 -0.169
O 0.496 -0.749 2.926 -0.628 0.471 -0.076
C -0.216 -0.869 1.692 3.091 -1.999 -1.668
C -1.084 0.195 1.452 -4.158 -3.646 11.888
C -1.506 1.132 0.796 -0.908 5.406 -6.422
C -0.821 1.339 -0.492 -0.207 1.005 -1.073
C -0.414 0.290 -1.325 -0.042 0.056 0.056
C 0.243 0.553 -2.520 0.048 0.039 0.012
C 0.483 1.870 -2.876 -0.010 -0.018 0.031
N 1.181 2.149 -4.136 0.001 0.009 -0.023
O 1.524 1.195 -4.819 -0.005 0.003 0.008
O 1.380 3.320 -4.426 -0.001 -0.011 0.000
C 0.073 2.935 -2.087 0.043 0.044 -0.026
C -0.587 2.658 -0.902 0.083 -0.094 -0.083
C -0.842 -2.261 1.617 -0.250 0.152 -0.043
N -1.534 -2.434 0.343 0.010 0.008 0.014
H 2.043 -2.067 1.012 0.013 0.015 0.008
H 3.443 -2.187 2.212 0.005 -0.011 0.018
H 2.186 -1.088 3.940 -0.039 0.010 0.003
H 0.468 -0.715 0.858 0.932 -0.888 -0.037
H -1.836 0.230 2.644 1.869 -0.252 -2.827
H -2.262 1.873 1.030 0.077 -0.347 0.398
H -0.639 -0.732 -1.052 -0.021 -0.020 -0.022
H 0.559 -0.243 -3.174 0.005 -0.011 -0.013
H 0.272 3.945 -2.407 0.001 -0.004 -0.011
H -0.915 3.474 -0.273 -0.014 0.019 -0.001
H -0.048 -3.002 1.683 0.037 0.069 0.014
H -1.483 -2.384 2.496 -0.009 0.070 -0.002
H -2.399 -1.907 0.340 -0.009 -0.022 0.014
H -1.781 -3.404 0.207 -0.001 0.000 -0.001

CC#Cc1ccc(CCO)s1

Energy above the relaxed shape: 1.002 eV

21
positions, forces
C -1.692 3.995 -2.641 -0.010 0.007 0.006
C -1.314 2.889 -1.769 -0.002 0.033 -0.017
C -1.008 1.976 -1.039 -0.032 -0.014 0.055
C -0.658 0.887 -0.204 -0.025 0.033 -0.199
C -0.597 0.844 1.165 0.016 -0.093 -0.006
C -0.229 -0.435 1.659 0.092 -0.237 0.130
C -0.017 -1.359 0.668 -0.150 1.451 -1.370
C 0.511 -2.697 0.614 -1.707 -2.407 7.303
C 1.970 -2.875 0.685 1.489 0.403 -1.405
O 2.636 -2.147 1.696 -0.350 -0.102 -0.006
S -0.262 -0.653 -0.882 -0.169 0.563 -0.092
H -1.857 3.640 -3.656 0.003 -0.006 -0.013
H -0.912 4.754 -2.667 0.011 -0.003 0.003
H -2.611 4.462 -2.291 -0.003 0.004 0.001
H -0.813 1.701 1.783 -0.015 -0.012 0.014
H -0.134 -0.677 2.707 0.021 -0.008 0.026
H 0.154 -3.142 1.791 0.764 1.015 -2.821
H -0.015 -3.408 0.056 -0.483 -0.676 -1.563
H 2.280 -3.912 0.803 -0.267 0.039 0.006
H 2.280 -2.536 -0.309 0.813 -0.050 -0.075
H 2.343 -1.235 1.637 0.001 0.059 0.021